Bond dissociation enthalpy by substituent, calculated (gas phase, 298.15 K, from a machine-learned potential, ±0.6 kcal/mol)

substituent: molecule | product | bond dissociation enthalpy (kcal/mol)
phenyl: O=C(OCO)c1cccc(-c2ccccc2)c1 | [O]C(=O)c1cccc(-c2ccccc2)c1 + [CH2]O | 93.0
bromo: O=C(OCO)c1cccc(Br)c1 | [O]C(=O)c1cccc(Br)c1 + [CH2]O | 93.6
carbamoyl: NC(=O)c1cccc(C(=O)OCO)c1 | NC(=O)c1cccc(C([O])=O)c1 + [CH2]O | 93.6
vinyl: C=Cc1cccc(C(=O)OCO)c1 | C=Cc1cccc(C([O])=O)c1 + [CH2]O | 93.1
acetoxy: CC(=O)Oc1cccc(C(=O)OCO)c1 | CC(=O)Oc1cccc(C([O])=O)c1 + [CH2]O | 93.4
tert-butyl: CC(C)(C)c1cccc(C(=O)OCO)c1 | CC(C)(C)c1cccc(C([O])=O)c1 + [CH2]O | 92.8
H: O=C(OCO)c1ccccc1 | [O]C(=O)c1ccccc1 + [CH2]O | 93.0
acetyl: CC(=O)c1cccc(C(=O)OCO)c1 | CC(=O)c1cccc(C([O])=O)c1 + [CH2]O | 93.5
trifluoromethyl: O=C(OCO)c1cccc(C(F)(F)F)c1 | [O]C(=O)c1cccc(C(F)(F)F)c1 + [CH2]O | 93.9
formyl: O=Cc1cccc(C(=O)OCO)c1 | [O]C(=O)c1cccc(C=O)c1 + [CH2]O | 93.7
methylsulfonyl: CS(=O)(=O)c1cccc(C(=O)OCO)c1 | CS(=O)(=O)c1cccc(C([O])=O)c1 + [CH2]O | 94.2
methylthio: CSc1cccc(C(=O)OCO)c1 | CSc1cccc(C([O])=O)c1 + [CH2]O | 93.1